**Computed conformers of C=CCN(C)C(=O)CBr (gas phase, atoms numbered as in the SMILES, hydrogens last, from a machine-learned potential, ±0.1 kcal/mol)**

conformer: shape | ΔE (kcal/mol)
- 1: C1-C2-C3-N4 6°; C2-C3-N4-C5 87°; C3-N4-C6-O7 175°; N4-C6-C8-Br9 -79° | 0.00
- 2: C1-C2-C3-N4 -117°; C2-C3-N4-C5 79°; C3-N4-C6-O7 -6°; N4-C6-C8-Br9 -79° | 0.62
- 3: C1-C2-C3-N4 -117°; C2-C3-N4-C5 82°; C3-N4-C6-O7 2°; N4-C6-C8-Br9 68° | 0.72
- 4: C1-C2-C3-N4 9°; C2-C3-N4-C5 80°; C3-N4-C6-O7 0°; N4-C6-C8-Br9 -80° | 0.73
- 5: C1-C2-C3-N4 -118°; C2-C3-N4-C5 64°; C3-N4-C6-O7 175°; N4-C6-C8-Br9 76° | 0.96